Calculated enthalpies of isomers (isolated molecules, 298.15 K)

C12H13F3O2S (±0.012 eV):

isomer	enthalpy above the lowest of these (eV)
FC(F)(F)O[C@H]1CO[C@H](SCc2ccccc2)C1	0.000
FC(F)(F)O[C@H]1CO[C@@H](SCc2ccccc2)C1	0.030

C17H25NO2 (±0.013 eV):

isomer	enthalpy above the lowest of these (eV)
CC(C)(C)c1ccc(NC(=O)[C@H]2CCCC[C@H]2O)cc1	0.000
CC(C)(C)c1ccc(NC(=O)[C@H]2CCCC[C@@H]2O)cc1	0.006

C4H6BNO2 (±0.016 eV):

isomer	enthalpy above the lowest of these (eV)
OB(O)n1cccc1	0.000
OB(O)c1ccc[nH]1	0.454
OB(O)c1cc[nH]c1	0.675

C12H24O2 (±0.03 eV):

isomer	enthalpy above the lowest of these (eV)
CC(=O)O[C@H](CC(C)(C)C)C(C)(C)C	0.000
CCC[C@H](CCOC(C)=O)C(C)(C)C	0.410
CCO[C@H]1COC[C@H](C(C)C)C[C@@H]1C	1.585